**Conformers, calculated (isolated molecules, atoms numbered as in the SMILES, hydrogens last, machine-learned potential, ±0.004 eV)**

NC(=O)N1[C@@H](N)C[C@@H](F)N[C@H]2CC[C@@]21B(O)O

{"conformer": "1", "shape": "H18-N1-C2-O3 -9°; N1-C2-N4-C5 -151°; N4-C5-N6-H21 152°; C13-C14-B15-O16 -69°; C14-B15-O16-H32 172°; hydrogen bond N1-H···O16 2.22 Å; hydrogen bond O17-H···N10 2.05 Å", "delta_e_ev": 0.000}
{"conformer": "2", "shape": "H18-N1-C2-O3 -148°; N1-C2-N4-C5 35°; N4-C5-N6-H21 -48°; C13-C14-B15-O16 -71°; C14-B15-O16-H32 0°; hydrogen bond O16-H···O3 1.89 Å; hydrogen bond O17-H···N10 2.02 Å", "delta_e_ev": 0.050}
{"conformer": "3", "shape": "H18-N1-C2-O3 -11°; N1-C2-N4-C5 40°; N4-C5-N6-H21 151°; C13-C14-B15-O16 98°; C14-B15-O16-H32 18°; hydrogen bond O16-H···N10 2.05 Å; hydrogen bond O17-H···O3 1.94 Å", "delta_e_ev": 0.103}
{"conformer": "4", "shape": "H18-N1-C2-O3 -10°; N1-C2-N4-C5 32°; N4-C5-N6-H21 176°; C13-C14-B15-O16 -72°; C14-B15-O16-H32 -1°; hydrogen bond O16-H···O3 1.97 Å; hydrogen bond O17-H···N10 2.02 Å", "delta_e_ev": 0.244}
{"conformer": "5", "shape": "H18-N1-C2-O3 -140°; N1-C2-N4-C5 -163°; N4-C5-N6-H21 -180°; C13-C14-B15-O16 -117°; C14-B15-O16-H32 178°; hydrogen bond N6-H···O3 2.03 Å", "delta_e_ev": 0.598}

CCCBC(C)(C)C

{"conformer": "1", "shape": "C1-C2-C3-B4 -69°; C2-C3-B4-C5 159°; C3-B4-C5-C6 6°", "delta_e_ev": 0.000}
{"conformer": "2", "shape": "C1-C2-C3-B4 -69°; C2-C3-B4-C5 171°; C3-B4-C5-C6 -17°", "delta_e_ev": 0.004}
{"conformer": "3", "shape": "C1-C2-C3-B4 180°; C2-C3-B4-C5 179°; C3-B4-C5-C6 0°", "delta_e_ev": 0.011}
{"conformer": "4", "shape": "C1-C2-C3-B4 -180°; C2-C3-B4-C5 -114°; C3-B4-C5-C6 121°", "delta_e_ev": 0.049}
{"conformer": "5", "shape": "C1-C2-C3-B4 -179°; C2-C3-B4-C5 -179°; C3-B4-C5-C6 57°", "delta_e_ev": 0.066}

CC(C)(C)[C@@H]1CCCN[C@@](B(O)O)(S(N)(=O)=O)[C@@]1(C)S(N)(=O)=O

{"conformer": "1", "shape": "C1-C2-C5-C6 -173°; N9-C10-B11-O12 -45°; C10-B11-O12-H41 173°; C10-B11-O13-H42 7°; N9-C10-S14-N15 -148°; hydrogen bond N15-H···O22 2.04 Å", "delta_e_ev": 0.000}
{"conformer": "2", "shape": "C1-C2-C5-C6 84°; N9-C10-B11-O12 10°; C10-B11-O12-H41 16°; C10-B11-O13-H42 -171°; N9-C10-S14-N15 171°; hydrogen bond N15-H···O22 2.07 Å", "delta_e_ev": 0.187}
{"conformer": "3", "shape": "C1-C2-C5-C6 -55°; N9-C10-B11-O12 15°; C10-B11-O12-H41 14°; C10-B11-O13-H42 -172°; N9-C10-S14-N15 45°; hydrogen bond N9-H···O22 2.16 Å", "delta_e_ev": 0.218}

CC(C)(C)[C@@H]1CCCN[C@](B(O)O)(S(N)(=O)=O)[C@]1(C)S(N)(=O)=O

{"conformer": "1", "shape": "C1-C2-C5-C6 -57°; N9-C10-B11-O12 -148°; C10-B11-O12-H41 -4°; C10-B11-O13-H42 -6°; N9-C10-S14-N15 52°; hydrogen bond O12-H···O16 1.95 Å; hydrogen bond O13-H···N9 2.12 Å; hydrogen bond N21-H···O17 2.11 Å", "delta_e_ev": 0.000}
{"conformer": "2", "shape": "C1-C2-C5-C6 -59°; N9-C10-B11-O12 -158°; C10-B11-O12-H41 174°; C10-B11-O13-H42 -5°; N9-C10-S14-N15 174°; hydrogen bond N9-H···O17 2.27 Å; hydrogen bond O13-H···N9 2.05 Å; hydrogen bond N15-H···O23 2.04 Å; hydrogen bond N15-H···O12 2.23 Å", "delta_e_ev": 0.006}
{"conformer": "3", "shape": "C1-C2-C5-C6 -172°; N9-C10-B11-O12 -148°; C10-B11-O12-H41 5°; C10-B11-O13-H42 -177°; N9-C10-S14-N15 171°; hydrogen bond N9-H···O13 2.13 Å; hydrogen bond N21-H···O17 2.27 Å", "delta_e_ev": 0.032}
{"conformer": "4", "shape": "C1-C2-C5-C6 -172°; N9-C10-B11-O12 37°; C10-B11-O12-H41 -180°; C10-B11-O13-H42 1°; N9-C10-S14-N15 -72°; hydrogen bond O13-H···O17 1.87 Å; hydrogen bond N15-H···O23 2.18 Å", "delta_e_ev": 0.131}
{"conformer": "5", "shape": "C1-C2-C5-C6 -59°; N9-C10-B11-O12 -143°; C10-B11-O12-H41 176°; C10-B11-O13-H42 180°; N9-C10-S14-N15 171°; hydrogen bond N21-H···O16 2.19 Å", "delta_e_ev": 0.402}

NN[C@@]1(B(O)O)CNCS1

{"conformer": "1", "shape": "H11-N1-N2-C3 76°; N1-N2-C3-B4 66°; N2-C3-B4-O5 -153°; C3-B4-O5-H14 10°; C3-B4-O6-H15 -10°", "delta_e_ev": 0.000}
{"conformer": "2", "shape": "H11-N1-N2-C3 -42°; N1-N2-C3-B4 61°; N2-C3-B4-O5 -157°; C3-B4-O5-H14 9°; C3-B4-O6-H15 178°", "delta_e_ev": 0.022}
{"conformer": "3", "shape": "H11-N1-N2-C3 152°; N1-N2-C3-B4 -71°; N2-C3-B4-O5 154°; C3-B4-O5-H14 177°; C3-B4-O6-H15 5°", "delta_e_ev": 0.050}
{"conformer": "4", "shape": "H11-N1-N2-C3 91°; N1-N2-C3-B4 -47°; N2-C3-B4-O5 -33°; C3-B4-O5-H14 -177°; C3-B4-O6-H15 176°", "delta_e_ev": 0.145}
{"conformer": "5", "shape": "H11-N1-N2-C3 -79°; N1-N2-C3-B4 -46°; N2-C3-B4-O5 149°; C3-B4-O5-H14 175°; C3-B4-O6-H15 -176°", "delta_e_ev": 0.214}

CCc1cnc(O)cn1

{"conformer": "1", "shape": "C1-C2-C3-C4 111°; N5-C6-O7-H16 0°", "delta_e_ev": 0.000}
{"conformer": "2", "shape": "C1-C2-C3-C4 110°; N5-C6-O7-H16 -179°", "delta_e_ev": 0.191}
{"conformer": "3", "shape": "C1-C2-C3-C4 -180°; N5-C6-O7-H16 -180°", "delta_e_ev": 0.237}